Tautomers (calculated, gas phase, 298.15 K, machine-learned potential, ±1.5 kJ/mol)

{"tautomer_a": "C=C(C)C=CCC=O", "tautomer_b": "CC(C)=CC=CC=O", "delta_h_a_to_b_kj_per_mol": -26, "delta_g_a_to_b_kj_per_mol": -27}
{"tautomer_a": "C=C(C)C=CCC=O", "tautomer_b": "C=C(C)C=CC=CO", "delta_h_a_to_b_kj_per_mol": 12, "delta_g_a_to_b_kj_per_mol": 15}
{"tautomer_a": "COCC(=O)CCO", "tautomer_b": "COCC(O)=CCO", "delta_h_a_to_b_kj_per_mol": 44, "delta_g_a_to_b_kj_per_mol": 46}
{"tautomer_a": "COCC(=O)CCO", "tautomer_b": "COC=C(O)CCO", "delta_h_a_to_b_kj_per_mol": 34, "delta_g_a_to_b_kj_per_mol": 36}
{"tautomer_a": "CC(CCCl)C(N)=O", "tautomer_b": "CC(CCCl)C(=N)O", "delta_h_a_to_b_kj_per_mol": 51, "delta_g_a_to_b_kj_per_mol": 52}
{"tautomer_a": "CC(CCCl)C(N)=O", "tautomer_b": "CC(CCCl)=C(N)O", "delta_h_a_to_b_kj_per_mol": 100, "delta_g_a_to_b_kj_per_mol": 99}
{"tautomer_a": "OCc1cocc1O", "tautomer_b": "O=C1COC=C1CO", "delta_h_a_to_b_kj_per_mol": -18, "delta_g_a_to_b_kj_per_mol": -20}
{"tautomer_a": "NC(F)C(=O)NCF", "tautomer_b": "NC(F)C(O)=NCF", "delta_h_a_to_b_kj_per_mol": 52, "delta_g_a_to_b_kj_per_mol": 54}
{"tautomer_a": "NC(F)C(=O)NCF", "tautomer_b": "NC(F)=C(O)NCF", "delta_h_a_to_b_kj_per_mol": 106, "delta_g_a_to_b_kj_per_mol": 108}
{"tautomer_a": "NC(F)C(=O)NCF", "tautomer_b": "N=C(F)C(O)NCF", "delta_h_a_to_b_kj_per_mol": 67, "delta_g_a_to_b_kj_per_mol": 70}
{"tautomer_a": "C=C(C)C(=N)CCN", "tautomer_b": "C=C(C)C(N)=CCN", "delta_h_a_to_b_kj_per_mol": 9, "delta_g_a_to_b_kj_per_mol": 9}
{"tautomer_a": "Nc1cc(NO)ns1", "tautomer_b": "N=C1CC(N=O)NS1", "delta_h_a_to_b_kj_per_mol": 126, "delta_g_a_to_b_kj_per_mol": 127}
{"tautomer_a": "Nc1cc(NO)ns1", "tautomer_b": "NC1=CC(N=O)NS1", "delta_h_a_to_b_kj_per_mol": 148, "delta_g_a_to_b_kj_per_mol": 148}
{"tautomer_a": "Nc1cc(NO)ns1", "tautomer_b": "N=C1CC(NO)=NS1", "delta_h_a_to_b_kj_per_mol": 44, "delta_g_a_to_b_kj_per_mol": 44}
{"tautomer_a": "Nc1cc(NO)ns1", "tautomer_b": "N=c1cc(NO)[nH]s1", "delta_h_a_to_b_kj_per_mol": 72, "delta_g_a_to_b_kj_per_mol": 73}
{"tautomer_a": "NC(O)n1nnc(O)n1", "tautomer_b": "NC(O)n1nnc(=O)[nH]1", "delta_h_a_to_b_kj_per_mol": 52, "delta_g_a_to_b_kj_per_mol": 53}
{"tautomer_a": "CC(=O)NC1COO1", "tautomer_b": "C=C(O)NC1COO1", "delta_h_a_to_b_kj_per_mol": 95, "delta_g_a_to_b_kj_per_mol": 99}
{"tautomer_a": "CC(=O)NC1COO1", "tautomer_b": "CC(O)=NC1COO1", "delta_h_a_to_b_kj_per_mol": 41, "delta_g_a_to_b_kj_per_mol": 46}
{"tautomer_a": "O=[N+]([O-])c1noc(S)n1", "tautomer_b": "O=[N+]([O-])c1noc(=S)[nH]1", "delta_h_a_to_b_kj_per_mol": 4, "delta_g_a_to_b_kj_per_mol": 6}
{"tautomer_a": "O=[N+]([O-])c1noc(S)n1", "tautomer_b": "O=[N+]([O-])c1nc(=S)o[nH]1", "delta_h_a_to_b_kj_per_mol": 63, "delta_g_a_to_b_kj_per_mol": 64}
{"tautomer_a": "COC(=O)C(C)CCl", "tautomer_b": "COC(O)=C(C)CCl", "delta_h_a_to_b_kj_per_mol": 106, "delta_g_a_to_b_kj_per_mol": 104}
{"tautomer_a": "COCc1ccc(N)s1", "tautomer_b": "COCC1=CCC(=N)S1", "delta_h_a_to_b_kj_per_mol": 32, "delta_g_a_to_b_kj_per_mol": 33}